## Computed geometry of C=CCC[C@@H](C=C)C(=C)C, C10H16 (gas phase, Å, at the energy minimum)

26
C10H16
H -1.83 2.22 -0.05
C -0.86 -2.25 -2.02
H -2.10 -0.22 -0.51
H 2.87 0.67 -1.40
H 0.56 -2.82 -0.60
H -0.26 -1.05 0.91
H 1.75 -0.58 1.87
C -1.52 1.17 1.77
H -0.14 1.97 0.36
H -0.81 -3.20 -2.54
H -2.49 0.71 1.90
H -0.95 0.57 -1.58
H -1.53 -1.51 -2.41
C -0.77 1.40 2.84
H 0.21 1.85 2.74
H 1.74 -0.39 -2.26
C -0.11 -2.03 -0.94
C 1.34 -0.19 -0.16
C -0.06 -0.77 -0.13
C -1.13 1.50 0.36
H 1.23 1.21 -1.78
C 1.83 0.35 -1.47
C 2.11 -0.20 0.93
H -1.10 1.14 3.83
C -1.11 0.26 -0.54
H 3.12 0.19 0.90

Rotational constants (GHz): 1.655, 0.945, 0.759